Calculated conformers of CC(C)c1ccc(-c2ccc(F)cc2)[nH]1 (isolated molecules, atoms numbered as in the SMILES, hydrogens last, ±0.4 kJ/mol)

conformer: shape | relative energy (kJ/mol)
- 1: C1-C2-C4-C5 -114°; C6-C7-C8-C9 -152° | 0.00
- 2: C1-C2-C4-C5 -59°; C6-C7-C8-C9 -154° | 2.34